Computed geometry (isolated molecules, Å, at the energy minimum)

27
C12H9ClFNS3
H 2.751 0.782 0.984
C -0.723 0.692 -0.885
H 1.612 -4.227 1.401
C 1.203 -3.254 1.288
C 1.521 -0.288 -1.071
C -2.358 -0.664 -2.361
H -2.665 -1.379 -1.598
S 2.541 0.140 2.140
C -1.801 0.569 -1.726
C 0.150 -0.819 0.996
H 0.419 -0.260 2.999
H 3.539 -0.049 -2.073
C 0.177 -0.454 -0.511
S 0.679 2.626 0.603
C 0.730 0.164 2.040
C 2.588 -0.165 -1.616
N -1.403 2.924 -1.012
Cl -1.471 1.773 2.479
F -1.207 -0.958 1.289
H -0.244 -1.348 -0.979
H -1.614 -1.141 -2.999
H 0.801 2.110 2.853
C -0.556 2.051 -0.506
C 0.759 -2.141 1.174
H -3.226 -0.430 -2.974
S -2.457 2.120 -1.982
C 0.256 1.624 2.047

Structure: C#C[C@@H]1c2c(nsc2C)S[C@@H](Cl)[C@H](S)[C@]1(F)C#C